# Computed conformers of CN[C@H](CO[C@]12CCCC[C@@H]1OCOC2)c1c[nH]cc1[N+](=O)[O-] (isolated molecules, atoms numbered as in the SMILES, hydrogens last, ±0.4 kJ/mol)

| conformer | shape | relative energy (kJ/mol) |
| --- | --- | --- |
| 1 | C1-N2-C3-C4 -161°; N2-C3-C4-O5 61°; C3-C4-O5-C6 -178°; C4-O5-C6-C7 -178°; N2-C3-C16-C17 21°; O5 on C6 axial; C15 on C6 equatorial; O12 on C11 equatorial; O5 on C6 axial; C7 on C6 equatorial; C10 on C11 equatorial; hydrogen bond N2-H···O5 2.24 Å | 0.00 |
| 2 | C1-N2-C3-C4 -69°; N2-C3-C4-O5 175°; C3-C4-O5-C6 171°; C4-O5-C6-C7 -69°; N2-C3-C16-C17 -123°; O5 on C6 axial; C15 on C6 equatorial; O12 on C11 equatorial; O5 on C6 axial; C7 on C6 equatorial; C10 on C11 equatorial; hydrogen bond N2-H···O22 2.16 Å | 8.27 |
| 3 | C1-N2-C3-C4 -57°; N2-C3-C4-O5 -57°; C3-C4-O5-C6 -169°; C4-O5-C6-C7 -177°; N2-C3-C16-C17 24°; O5 on C6 axial; C15 on C6 equatorial; O12 on C11 equatorial; O5 on C6 axial; C7 on C6 equatorial; C10 on C11 equatorial | 10.54 |
| 4 | C1-N2-C3-C4 -89°; N2-C3-C4-O5 -179°; C3-C4-O5-C6 -100°; C4-O5-C6-C7 -71°; N2-C3-C16-C17 110°; O5 on C6 axial; C15 on C6 equatorial; O12 on C11 equatorial; O5 on C6 axial; C7 on C6 equatorial; C10 on C11 equatorial | 12.74 |
| 5 | C1-N2-C3-C4 -158°; N2-C3-C4-O5 63°; C3-C4-O5-C6 169°; C4-O5-C6-C7 -79°; N2-C3-C16-C17 19°; hydrogen bond N2-H···O5 2.27 Å | 16.86 |